A relaxed molecule, calculated positions (Å). Atoms in no particular order

atom x y z
C1 1.788 0.837 1.125
H2 3.073 2.442 -1.410
H3 2.444 1.200 1.906
H4 -0.549 -0.477 -1.642
C5 0.704 0.028 1.448
H6 -1.261 -2.294 0.295
C7 -0.149 -0.461 0.465
N8 -3.355 -0.903 -0.577
O9 -2.814 -1.921 -1.387
H10 3.494 2.540 0.193
N11 3.165 1.938 -0.544
C12 2.041 1.179 -0.202
H13 -1.336 -1.528 1.883
C14 -1.331 -1.337 0.809
C15 0.106 -0.111 -0.861
H16 0.527 -0.227 2.485
C17 1.185 0.694 -1.193
H18 -3.479 -2.000 -2.074
H19 1.372 0.946 -2.230
C20 -2.623 -0.672 0.442
H21 -3.004 0.124 1.070

SMILES: Nc1ccc(C/C=N\O)cc1